Computed bonds broken and formed (gas phase, 298.15 K, bond dissociation enthalpies in kcal/mol, ±0.5 kcal/mol):

COC(C)=NC[SiH3] + chloromethane (CCl) -> CN=C(C)OC + [SiH3]CCl: ΔH 0.8 kcal/mol
  broken: N-C in COC(C)=NC[SiH3] 75.9, C-Cl in chloromethane (CCl) 83.6
  formed: N-C in CN=C(C)OC 78.7, C-Cl in [SiH3]CCl 80.0

COC(C)=NCc1ccc(OC)cc1 + hydrogen chloride (Cl) -> COC(C)=NCc1ccc(OC)c(Cl)c1 + hydrogen ([H][H]): ΔH 16.2 kcal/mol
  broken: C-H in COC(C)=NCc1ccc(OC)cc1 112.4, Cl-H in hydrogen chloride (Cl) 103.0
  formed: C-Cl in COC(C)=NCc1ccc(OC)c(Cl)c1 95.1, H-H in hydrogen ([H][H]) 104.1